**Calculated bond lengths and angles of CN[C@H]1CN[C@H](Cl)[C@@H]1O (gas phase, atoms numbered as in the SMILES, hydrogens last)**

{"bond": "C1-N2", "length_angstrom": 1.456}
{"bond": "N2-C3", "length_angstrom": 1.450}
{"bond": "C3-C4", "length_angstrom": 1.538}
{"bond": "C4-N5", "length_angstrom": 1.469}
{"bond": "N5-C6", "length_angstrom": 1.390}
{"bond": "C6-Cl7", "length_angstrom": 1.892}
{"bond": "C6-C8", "length_angstrom": 1.523}
{"bond": "C8-O9", "length_angstrom": 1.399}
{"bond": "C8-C3", "length_angstrom": 1.532}

{"angle": "C1-N2-C3", "value_degrees": 112.4}
{"angle": "N2-C3-C4", "value_degrees": 112.8}
{"angle": "N2-C3-C8", "value_degrees": 110.8}
{"angle": "C4-C3-C8", "value_degrees": 104.3}
{"angle": "C3-C4-N5", "value_degrees": 104.0}
{"angle": "C4-N5-C6", "value_degrees": 110.5}
{"angle": "N5-C6-Cl7", "value_degrees": 113.9}
{"angle": "N5-C6-C8", "value_degrees": 102.9}
{"angle": "Cl7-C6-C8", "value_degrees": 107.1}
{"angle": "C6-C8-O9", "value_degrees": 116.7}
{"angle": "C6-C8-C3", "value_degrees": 102.5}
{"angle": "O9-C8-C3", "value_degrees": 115.0}